## Cube of single atoms of F and Li, Li16F2, computed

Start (Å):
Li 1.73 -0.06 -0.05
Li 3.58 -0.12 0.01
Li 3.98 1.68 -0.12
Li 3.91 3.53 -0.05
Li 2.36 3.90 0.02
Li 0.56 3.83 -0.04
Li -0.01 2.69 -0.00
Li -0.05 -0.01 2.90
Li 2.69 0.05 3.84
Li 3.98 0.65 3.87
Li 3.87 2.40 3.90
Li 3.52 3.93 3.95
Li 1.62 3.94 3.82
Li -0.04 3.73 3.84
Li -0.01 1.81 3.79
F 3.92 0.04 1.97
Li 3.95 3.89 1.86
F 0.04 3.89 1.93

Relaxed: Li16F2
Energy released: 2530 kJ/mol, ±2%

Relaxed positions (Å):
Li (2.42, 1.64, -0.49); Li (2.38, -0.37, 1.75); Li (4.76, 2.27, 1.25); Li (4.86, 3.33, -1.50); Li (3.06, 4.30, 0.57); Li (0.09, 3.78, 1.02); Li (-0.31, 1.04, 1.09); Li (0.92, -0.92, -0.91); Li (1.03, 0.05, 4.04); Li (3.73, 0.60, 3.94); Li (2.12, 2.54, 2.64); Li (4.39, 3.66, 3.84); Li (2.15, 5.32, 3.16); Li (-0.75, 2.43, 3.29); Li (1.69, 3.01, 5.32); F (2.56, -0.65, 3.52); Li (5.59, 5.17, 1.38); F (-1.08, 2.60, 1.55)

Heated to 2200 K, 1.5 ps at each temperature: Li9F2, Li5 and Li2

* * *

## Table of single atoms of Cl, Na and O, Na7Cl7O8

Start (Å):
O (-5.13, -3.42, -0.00); Na (-2.61, -3.46, 0.02); Cl (-0.27, -3.49, -0.04); O (2.23, -3.41, 0.12); Na (4.52, -3.42, -0.04); Cl (5.16, -1.52, -0.08); O (5.09, 1.08, -0.09); Na (5.14, 3.44, -0.04); Cl (2.57, 3.41, -0.01); O (0.41, 3.40, 0.02); Na (-2.21, 3.47, -0.07); Cl (-4.47, 3.38, 0.07); O (-4.98, 1.46, 0.05); Na (-5.04, -0.93, -0.13); Cl (-5.09, -3.44, -2.59); O (-5.07, -3.46, -5.10); Na (-5.01, 3.36, -2.57); Cl (-5.11, 3.35, -5.17); O (5.09, -3.53, -2.45); Na (5.03, -3.38, -5.04); Cl (5.18, 3.50, -2.57); O (4.96, 3.41, -5.05)

Relaxed: Na7Cl7O8
Energy released: 24.2 eV, ±2%

Heated to 2200 K, 1.5 ps at each temperature: Na7Cl7O6 and O2

* * *

## Wheel of single atoms of C, H and S, C18H4S5

Start (Å):
C 4.23 -0.02 -0.05
C 3.84 1.39 -0.02
C 3.11 2.55 -0.01
C 2.10 3.61 0.09
C 0.67 3.92 -0.01
C -0.74 4.00 -0.00
C -2.11 3.58 0.08
C -3.17 2.55 0.05
C -3.89 1.48 0.06
C -4.17 -0.12 -0.03
C -3.75 -1.44 -0.01
C -3.15 -2.67 -0.03
C -2.01 -3.70 0.09
C -0.65 -3.86 0.05
C 0.70 -3.99 -0.01
C 2.09 -3.64 -0.04
C 3.06 -2.54 0.17
C 3.79 -1.41 -0.05
S -2.82 0.06 0.03
S -1.48 0.03 0.09
S -0.10 0.10 0.06
S 1.44 -0.00 0.02
S 2.78 -0.10 -0.03
H 0.07 -2.84 -0.07
H 0.10 -1.40 -0.03
H -0.02 1.49 -0.04
H 0.03 2.67 -0.03

Relaxed: C18H2S5 and H2 (hydrogen)
Energy released: 1880 kcal/mol, ±2%

Relaxed positions (Å):
C 5.39 -0.57 -1.49
C 4.34 0.10 -1.07
C 3.36 0.63 -0.52
C 2.27 1.21 -0.01
C 1.23 1.71 0.41
C 0.06 2.26 0.76
C -1.03 2.77 1.01
C -2.26 3.28 1.22
C -3.40 3.68 1.39
C -4.60 -1.48 2.53
C -3.35 -1.70 2.36
C -2.10 -1.86 2.05
C -0.89 -1.99 1.69
C 0.30 -2.12 1.23
C 1.45 -2.29 0.71
C 2.55 -2.44 0.08
C 3.59 -2.69 -0.65
C 4.56 -2.86 -1.44
S -5.01 4.03 1.64
S -5.89 2.75 0.24
S -5.36 0.88 0.86
S 4.49 -2.33 -4.31
S 5.65 -1.92 -2.38
H -2.38 1.41 -1.33
H -2.32 0.68 -1.46
H -6.30 0.69 1.78
H 5.63 -2.15 -5.00

Heated to 2200 K, 1.5 ps at each temperature: C9HS2, C9S, HS2 and H2